Bond lengths and angles, calculated (gas phase, atoms numbered as in the SMILES, hydrogens last)

C#CCN(C=O)C[SiH3]

| bond | length (Å) |
| --- | --- |
| C1#C2 | 1.204 |
| C2-C3 | 1.466 |
| C3-N4 | 1.449 |
| N4-C5 | 1.346 |
| C5=O6 | 1.219 |
| N4-C7 | 1.452 |
| C7-Si8 | 1.897 |
| C1-H9 | 1.062 |
| C3-H10 | 1.090 |
| C3-H11 | 1.091 |
| C5-H12 | 1.098 |
| C7-H13 | 1.094 |
| C7-H14 | 1.094 |
| Si8-H15 | 1.469 |
| Si8-H16 | 1.488 |
| Si8-H17 | 1.468 |

| angle | value (degrees) |
| --- | --- |
| C1-C2-C3 | 178.9 |
| C2-C3-N4 | 112.5 |
| C3-N4-C5 | 120.7 |
| C3-N4-C7 | 118.3 |
| C5-N4-C7 | 120.7 |
| N4-C5-O6 | 124.0 |
| N4-C7-Si8 | 117.9 |

CCOc1ccc(F)c(N(C)C)c1

| bond | length (Å) |
| --- | --- |
| C1-C2 | 1.508 |
| C2-O3 | 1.418 |
| O3-C4 | 1.362 |
| C4:C5 | 1.391 |
| C5:C6 | 1.386 |
| C6:C7 | 1.380 |
| C7-F8 | 1.350 |
| C7:C9 | 1.396 |
| C9-N10 | 1.405 |
| N10-C11 | 1.447 |
| N10-C12 | 1.458 |
| C9:C13 | 1.403 |
| C13:C4 | 1.394 |
| C1-H14 | 1.089 |
| C1-H15 | 1.088 |
| C1-H16 | 1.088 |
| C2-H17 | 1.094 |
| C2-H18 | 1.094 |
| C5-H19 | 1.079 |
| C6-H20 | 1.080 |
| C11-H21 | 1.088 |
| C11-H22 | 1.088 |
| C11-H23 | 1.099 |
| C12-H24 | 1.098 |
| C12-H25 | 1.089 |
| C12-H26 | 1.083 |
| C13-H27 | 1.077 |

| angle | value (degrees) |
| --- | --- |
| C1-C2-O3 | 107.2 |
| C2-O3-C4 | 117.8 |
| O3-C4-C5 | 115.8 |
| O3-C4-C13 | 123.7 |
| C5-C4-C13 | 120.4 |
| C4-C5-C6 | 119.1 |
| C5-C6-C7 | 120.0 |
| C6-C7-F8 | 118.2 |
| C6-C7-C9 | 122.4 |
| F8-C7-C9 | 119.4 |
| C7-C9-N10 | 120.3 |
| C7-C9-C13 | 116.9 |
| N10-C9-C13 | 122.7 |
| C9-N10-C11 | 115.9 |

O=C(NC1C[C@@H]2CC[C@H]2C1)[C@H]1COc2ccccc21

| bond | length (Å) |
| --- | --- |
| O1=C2 | 1.221 |
| C2-N3 | 1.348 |
| N3-C4 | 1.451 |
| C4-C5 | 1.576 |
| C5-C6 | 1.513 |
| C6-C7 | 1.550 |
| C7-C8 | 1.566 |
| C8-C9 | 1.549 |
| C9-C10 | 1.515 |
| C2-C11 | 1.532 |
| C11-C12 | 1.538 |
| C12-O13 | 1.446 |
| O13-C14 | 1.358 |
| C14:C15 | 1.385 |
| C15:C16 | 1.394 |
| C16:C17 | 1.393 |
| C17:C18 | 1.396 |
| C18:C19 | 1.386 |
| C10-C4 | 1.571 |
| C19-C11 | 1.504 |
| C9-C6 | 1.510 |
| C19:C14 | 1.392 |
| N3-H20 | 1.005 |
| C4-H21 | 1.089 |
| C5-H22 | 1.088 |
| C5-H23 | 1.090 |
| C6-H24 | 1.097 |
| C7-H25 | 1.090 |
| C7-H26 | 1.087 |
| C8-H27 | 1.090 |
| C8-H28 | 1.087 |
| C9-H29 | 1.096 |
| C10-H30 | 1.088 |
| C10-H31 | 1.093 |
| C11-H32 | 1.089 |
| C12-H33 | 1.090 |
| C12-H34 | 1.085 |
| C15-H35 | 1.080 |
| C16-H36 | 1.081 |
| C17-H37 | 1.080 |
| C18-H38 | 1.082 |

| angle | value (degrees) |
| --- | --- |
| O1-C2-N3 | 123.2 |
| O1-C2-C11 | 120.0 |
| N3-C2-C11 | 116.8 |
| C2-N3-C4 | 121.7 |
| N3-C4-C5 | 112.2 |
| N3-C4-C10 | 109.6 |
| C5-C4-C10 | 108.1 |
| C4-C5-C6 | 99.9 |
| C5-C6-C7 | 139.4 |
| C5-C6-C9 | 102.9 |
| C7-C6-C9 | 87.5 |
| C6-C7-C8 | 85.7 |
| C7-C8-C9 | 85.6 |
| C8-C9-C10 | 138.5 |

O=C(N[C@H]1C[C@H]2CC[C@H]2C1)[C@@H]1COc2ccccc21

| bond | length (Å) |
| --- | --- |
| O1=C2 | 1.221 |
| C2-N3 | 1.349 |
| N3-C4 | 1.446 |
| C4-C5 | 1.531 |
| C5-C6 | 1.526 |
| C6-C7 | 1.543 |
| C7-C8 | 1.547 |
| C8-C9 | 1.552 |
| C9-C10 | 1.533 |
| C2-C11 | 1.531 |
| C11-C12 | 1.538 |
| C12-O13 | 1.446 |
| O13-C14 | 1.358 |
| C14:C15 | 1.385 |
| C15:C16 | 1.394 |
| C16:C17 | 1.394 |
| C17:C18 | 1.396 |
| C18:C19 | 1.387 |
| C10-C4 | 1.533 |
| C19-C11 | 1.504 |
| C9-C6 | 1.560 |
| C19:C14 | 1.392 |
| N3-H20 | 1.007 |
| C4-H21 | 1.091 |
| C5-H22 | 1.095 |
| C5-H23 | 1.088 |
| C6-H24 | 1.089 |
| C7-H25 | 1.088 |
| C7-H26 | 1.089 |
| C8-H27 | 1.090 |
| C8-H28 | 1.088 |
| C9-H29 | 1.088 |
| C10-H30 | 1.089 |
| C10-H31 | 1.094 |
| C11-H32 | 1.089 |
| C12-H33 | 1.085 |
| C12-H34 | 1.090 |
| C15-H35 | 1.080 |
| C16-H36 | 1.081 |
| C17-H37 | 1.080 |
| C18-H38 | 1.082 |

| angle | value (degrees) |
| --- | --- |
| O1-C2-N3 | 123.4 |
| O1-C2-C11 | 119.8 |
| N3-C2-C11 | 116.8 |
| C2-N3-C4 | 121.7 |
| N3-C4-C5 | 115.0 |
| N3-C4-C10 | 112.5 |
| C5-C4-C10 | 104.0 |
| C4-C5-C6 | 102.9 |
| C5-C6-C7 | 116.4 |
| C5-C6-C9 | 103.2 |
| C7-C6-C9 | 89.4 |
| C6-C7-C8 | 89.1 |
| C7-C8-C9 | 89.6 |
| C8-C9-C10 | 118.6 |